## Reaction enthalpies from bond strengths, computed (isolated molecules, 298.15 K, bond dissociation enthalpies in kcal/mol, machine-learned potential, ±0.5 kcal/mol)

CNCC(C)C + chlorine (ClCl) -> CNCC(C)CCl + hydrogen chloride (Cl); broken C-H in CNCC(C)C 101.6, Cl-Cl in chlorine (ClCl) 57.8; formed C-Cl in CNCC(C)CCl 85.7, H-Cl in hydrogen chloride (Cl) 103.0; ΔH 159.4 - 188.7 = -29.3 kcal/mol